**Calculated molecules in contact (gas phase, best geometry found, against the relaxed molecules far apart, ±0.4 kJ/mol)**

pair,interaction energy (kJ/mol),closest contact
FC1=CC1 with benzene (c1ccccc1),-12.3,H···C 2.90 Å
water (O) with hydrazine (NN),-31.4,H···N 1.95 Å
acrolein (C=CC=O) with isobutane (CC(C)C),-8.1,O···H 2.79 Å
FC[C@@H]1CS1 with formamide (NC=O),-30.8,H···O 2.47 Å
N#CC1=CCC1 with N-methylacetamide (CNC(C)=O),-30.5,H···O 2.29 Å
C/C(Br)=N/O with fluorobenzene (Fc1ccccc1),-17.9,H···C 2.44 Å
COC[C@@H](O)Cl with chlorobenzene (Clc1ccccc1),-23.1,H···Cl 2.52 Å
methylammonium (C[NH3+]) with hydroxylamine (NO),-89.8,H···N 1.77 Å
N/C=C/CC=O with acetone (CC(C)=O),-34.2,H···O 2.20 Å
dimethylamine (CNC) with hydrazine (NN),-22.9,N···H 2.15 Å
[SiH3]OCC1CC1 with fluoroform (FC(F)F),-13.9,H···H 2.29 Å
methanol (CO) with methanol (CO),-24.2,O···H 1.90 Å

19
FC1=CC1 and c1ccccc1, interaction energy -12.3 kJ/mol
F 0.1071 -2.9937 0.8727
C -0.5564 -2.4588 -0.1297
C -1.6910 -2.2165 -0.6765
C -0.3917 -1.7014 -1.3722
H -2.7599 -2.2386 -0.7367
H -0.1659 -0.6399 -1.3284
H -0.0529 -2.2064 -2.2720
C 0.8580 2.0299 -0.5770
C -0.4747 2.0081 -0.1765
C -0.8722 1.1856 0.8729
C 0.0618 0.3833 1.5205
C 1.3930 0.4028 1.1181
C 1.7917 1.2273 0.0704
H 1.1666 2.6688 -1.3926
H -1.2008 2.6300 -0.6809
H -1.9076 1.1668 1.1830
H -0.2476 -0.2622 2.3304
H 2.1164 -0.2269 1.6167
H 2.8262 1.2419 -0.2421

9
O and NN, interaction energy -31.4 kJ/mol
O 1.6324 -1.1844 -0.0642
H 0.6759 -1.0916 0.0728
H 1.9536 -1.6588 0.7021
N -0.3089 1.2029 0.2155
N -0.9590 -0.0462 -0.0596
H 0.6782 1.0584 0.0476
H -0.6308 1.9252 -0.4154
H -1.7800 -0.0970 0.5251
H -1.2615 -0.1084 -1.0240

22
C=CC=O and CC(C)C, interaction energy -8.1 kJ/mol
C -2.1912 1.8578 2.3021
C -1.8106 2.1841 1.0646
C -0.3823 2.2732 0.7296
O 0.0385 2.5523 -0.3704
H -1.4530 1.6605 3.0691
H -3.2311 1.7795 2.5806
H -2.5161 2.3862 0.2701
H 0.3085 2.0595 1.5656
C 2.0875 -1.8138 -1.0535
C 0.9749 -0.8318 -0.7108
C 0.1975 -1.3103 0.5091
C 0.0428 -0.6355 -1.8986
H 1.6676 -2.7869 -1.3170
H 2.7624 -1.9594 -0.2096
H 2.6760 -1.4628 -1.9011
H 1.4288 0.1346 -0.4759
H -0.2510 -2.2866 0.3125
H -0.6102 -0.6226 0.7629
H 0.8470 -1.4111 1.3794
H 0.5895 -0.2877 -2.7749
H -0.4446 -1.5782 -2.1577
H -0.7310 0.0990 -1.6761